## Calculated tautomers (gas phase, 298.15 K, machine-learned potential, ±0.02 eV)

tautomer A                tautomer B                ΔH (A to B) (eV)  ΔG (A to B) (eV)
CC(C)C(Cl)NC(=O)c1ccccc1  CC(C)C(Cl)N=C(O)c1ccccc1  0.476             0.492
C=CC(O)C(=O)OCS           C=CC(O)=C(O)OCS           0.928             0.918
C=CC(O)C(=O)OCS           C=CC(=O)C(O)OCS           0.504             0.492
C#CCCc1cccc(C(N)=O)c1     C#CCCc1cccc(C(=N)O)c1     0.496             0.508
CC(=O)COCOCC1CO1          CC(O)=COCOCC1CO1          0.337             0.337
CC(=O)COCOCC1CO1          C=C(O)COCOCC1CO1          0.520             0.564